Bond strengths (computed, isolated molecules, 298.15 K, machine-learned potential, ±0.5 kcal/mol)

CC(=O)c1cccc(C(=O)CC(=O)O)c1

bond  radicals formed                         bond dissociation enthalpy (kcal/mol)
C-C   CC(=O)c1cccc([C]=O)c1 + [CH2]C(=O)O     78.3
C-C   [CH2]C(=O)c1cccc(C(C)=O)c1 + O=[C]O     84.7
C-C   [CH3] + O=[C]c1cccc(C(=O)CC(=O)O)c1     85.9
C-H   CC(=O)c1cccc(C(=O)[CH]C(=O)O)c1 + [H]   91.1
C-H   [CH2]C(=O)c1cccc(C(=O)CC(=O)O)c1 + [H]  96.4
C-C   C[C]=O + O=C(O)CC(=O)c1c[c]ccc1         97.5
C-C   CC(=O)c1c[c]ccc1 + O=[C]CC(=O)O         98.8
C-O   CC(=O)c1cccc(C(=O)C[C]=O)c1 + [OH]      109.0
O-H   CC(=O)c1cccc(C(=O)CC([O])=O)c1 + [H]    110.1
C-H   CC(=O)c1[c]c(C(=O)CC(=O)O)ccc1 + [H]    110.7
C-H   CC(=O)c1cc[c]c(C(=O)CC(=O)O)c1 + [H]    112.0
C-H   CC(=O)c1[c]ccc(C(=O)CC(=O)O)c1 + [H]    112.1
C-H   CC(=O)c1c[c]cc(C(=O)CC(=O)O)c1 + [H]    113.1

Nc1ccc(Br)nc1

bond  radicals formed         bond dissociation enthalpy (kcal/mol)
C-Br  Nc1cc[c]nc1 + [Br]      78.4
N-H   [NH]c1ccc(Br)nc1 + [H]  91.2
C-N   [NH2] + Brc1cc[c]cn1    105.0
C-H   Nc1[c]nc(Br)cc1 + [H]   107.6
C-H   Nc1[c]cc(Br)nc1 + [H]   112.9
C-H   Nc1c[c]c(Br)nc1 + [H]   113.9

CC(=O)NC1CCCCC1C

bond  radicals formed             bond dissociation enthalpy (kcal/mol)
C-C   [CH3] + CC1CCCCC1N[C]=O     87.8
C-C   CC(=O)NC1[CH]CCCC1 + [CH3]  89.4
C-H   CC(=O)N[C]1CCCCC1C + [H]    96.3
C-N   CC([NH])=O + CC1[CH]CCCC1   96.6
C-N   C[C]=O + CC1CCCCC1[NH]      96.6
C-H   C[C]1CCCCC1NC(C)=O + [H]    98.1
C-H   CC(=O)NC1C[CH]CCC1C + [H]   99.0
C-H   CC(=O)NC1CC[CH]CC1C + [H]   99.2
C-H   CC(=O)NC1CCC[CH]C1C + [H]   99.3
C-H   CC(=O)NC1[CH]CCCC1C + [H]   99.3
C-H   [CH2]C(=O)NC1CCCCC1C + [H]  99.5
C-H   [CH2]C1CCCCC1NC(C)=O + [H]  101.7
N-H   CC(=O)[N]C1CCCCC1C + [H]    106.7

N#CC(O)Cc1ccccc1

bond  radicals formed            bond dissociation enthalpy (kcal/mol)
C-C   N#C[CH]O + [CH2]c1ccccc1   67.6
C-O   N#C[CH]Cc1ccccc1 + [OH]    86.5
C-H   N#C[C](O)Cc1ccccc1 + [H]   87.4
C-H   N#CC(O)[CH]c1ccccc1 + [H]  91.2
C-C   [CH2]C(O)C#N + [c]1ccccc1  105.8
O-H   N#CC([O])Cc1ccccc1 + [H]   108.9
C-H   N#CC(O)Cc1c[c]ccc1 + [H]   113.0
C-H   N#CC(O)Cc1cc[c]cc1 + [H]   113.1
C-H   N#CC(O)Cc1[c]cccc1 + [H]   113.3
C-C   [C]#N + O[CH]Cc1ccccc1     114.1

O=C(O)N1CCC(c2ccccc2)CC1

bond  radicals formed                    bond dissociation enthalpy (kcal/mol)
C-H   O=C(O)N1CC[C](c2ccccc2)CC1 + [H]   88.7
C-H   O=C(O)N1[CH]CC(c2ccccc2)CC1 + [H]  93.7
C-N   O=[C]O + c1ccc(C2CC[N]CC2)cc1      97.7
C-H   O=C(O)N1C[CH]C(c2ccccc2)CC1 + [H]  100.4
C-C   O=C(O)N1CC[CH]CC1 + [c]1ccccc1     101.9
C-O   O=[C]N1CCC(c2ccccc2)CC1 + [OH]     107.6
O-H   [O]C(=O)N1CCC(c2ccccc2)CC1 + [H]   107.7
C-H   O=C(O)N1CCC(c2[c]cccc2)CC1 + [H]   112.0
C-H   O=C(O)N1CCC(c2c[c]ccc2)CC1 + [H]   112.5
C-H   O=C(O)N1CCC(c2cc[c]cc2)CC1 + [H]   113.0

CC(=O)c1c[nH]c2cc(CN)ccc12

bond  radicals formed                        bond dissociation enthalpy (kcal/mol)
C-N   [CH2]c1ccc2c(C(C)=O)c[nH]c2c1 + [NH2]  73.0
C-H   CC(=O)c1c[nH]c2cc([CH]N)ccc12 + [H]    80.3
C-C   [CH3] + NCc1ccc2c([C]=O)c[nH]c2c1      84.1
N-H   CC(=O)C1=C[N]c2cc(CN)ccc21 + [H]       93.2
C-C   CC(=O)c1c[nH]c2c[c]ccc12 + [CH2]N      95.7
C-H   [CH2]C(=O)c1c[nH]c2cc(CN)ccc12 + [H]   96.6
N-H   CC(=O)c1c[nH]c2cc(C[NH])ccc12 + [H]    99.6
C-C   C[C]=O + NCc1ccc2[c]c[nH]c2c1          107.9
C-H   CC(=O)c1c[nH]c2cc(CN)[c]cc12 + [H]     112.7
C-H   CC(=O)c1c[nH]c2cc(CN)c[c]c12 + [H]     113.1
C-H   CC(=O)c1c[nH]c2[c]c(CN)ccc12 + [H]     113.7
C-H   CC(=O)c1[c][nH]c2cc(CN)ccc12 + [H]     118.6

NCc1ccnc(O)n1

bond  radicals formed           bond dissociation enthalpy (kcal/mol)
C-N   [NH2] + [CH2]c1ccnc(O)n1  76.1
C-H   N[CH]c1ccnc(O)n1 + [H]    79.6
C-C   [CH2]N + Oc1n[c]ccn1      92.9
N-H   [NH]Cc1ccnc(O)n1 + [H]    99.6
O-H   NCc1ccnc([O])n1 + [H]     103.1
C-H   NCc1c[c]nc(O)n1 + [H]     107.4
C-H   NCc1[c]cnc(O)n1 + [H]     115.7
C-O   NCc1ccn[c]n1 + [OH]       117.8